# Conformers (calculated, gas phase, atoms numbered as in the SMILES, hydrogens last, machine-learned potential, ±0.1 kcal/mol)

## C[C@]1(F)CC[C@@H](F)CC[C@H](Cl)[C@H]1CSc1cccc2ncccc12

| conformer | shape | ΔE (kcal/mol) |
| --- | --- | --- |
| 1 | C10-C12-C13-S14 -74°; C12-C13-S14-C15 -70°; C13-S14-C15-C16 109° | 0.00 |
| 2 | C10-C12-C13-S14 -148°; C12-C13-S14-C15 66°; C13-S14-C15-C16 -106° | 0.61 |
| 3 | C10-C12-C13-S14 -148°; C12-C13-S14-C15 68°; C13-S14-C15-C16 80° | 0.77 |
| 4 | C10-C12-C13-S14 57°; C12-C13-S14-C15 98°; C13-S14-C15-C16 -113° | 0.96 |
| 5 | C10-C12-C13-S14 -91°; C12-C13-S14-C15 -64°; C13-S14-C15-C16 -79° | 1.14 |

## C[C@]1(F)CC[C@H](NN)[C@@H]2CNCC[C@]21S(C)(=O)=O

| conformer | shape | ΔE (kcal/mol) |
| --- | --- | --- |
| 1 | C5-C6-N7-N8 75°; C6-N7-N8-H28 -159°; C13-C14-S15-C16 156°; C1 on C2 equatorial; F3 on C2 axial; N7 on C6 axial; C10 on C9 equatorial; C13 on C14 equatorial; S15 on C14 axial; C6 on C9 equatorial; S15 on C14 axial; C2 on C14 equatorial | 0.00 |
| 2 | C5-C6-N7-N8 71°; C6-N7-N8-H28 152°; C13-C14-S15-C16 -86°; C1 on C2 equatorial; F3 on C2 axial; N7 on C6 axial; C10 on C9 equatorial; C13 on C14 equatorial; S15 on C14 axial; C6 on C9 equatorial; S15 on C14 axial; C2 on C14 equatorial; hydrogen bond N7-H···O17 2.09 Å | 0.13 |
| 3 | C5-C6-N7-N8 67°; C6-N7-N8-H28 84°; C13-C14-S15-C16 38°; C1 on C2 equatorial; F3 on C2 axial; N7 on C6 axial; C10 on C9 equatorial; C13 on C14 equatorial; S15 on C14 axial; C6 on C9 equatorial; S15 on C14 axial; C2 on C14 equatorial; hydrogen bond N7-H···O18 2.20 Å | 1.59 |
| 4 | C5-C6-N7-N8 167°; C6-N7-N8-H28 122°; C13-C14-S15-C16 154°; C1 on C2 equatorial; F3 on C2 axial; N7 on C6 axial; C10 on C9 equatorial; C13 on C14 equatorial; S15 on C14 axial; C6 on C9 equatorial; S15 on C14 axial; C2 on C14 equatorial | 2.70 |
| 5 | C5-C6-N7-N8 174°; C6-N7-N8-H28 -154°; C13-C14-S15-C16 -84°; C1 on C2 equatorial; F3 on C2 axial; N7 on C6 axial; C10 on C9 equatorial; C13 on C14 equatorial; S15 on C14 axial; C6 on C9 equatorial; S15 on C14 axial; C2 on C14 equatorial; hydrogen bond N7-H···O18 2.06 Å | 3.30 |